**Bond dissociation enthalpy by substituent, computed (gas phase, 298.15 K, ±2 kJ/mol)**

{"substituent": "tert-butyl", "molecule": "CC(C)(C)CC(N)C[N+](=O)[O-]", "product": "CC(C)(C)C[CH]C[N+](=O)[O-] + [NH2]", "bond_dissociation_enthalpy_kj_per_mol": 352}
{"substituent": "methylsulfonyl", "molecule": "CS(=O)(=O)CC(N)C[N+](=O)[O-]", "product": "CS(=O)(=O)C[CH]C[N+](=O)[O-] + [NH2]", "bond_dissociation_enthalpy_kj_per_mol": 352}
{"substituent": "bromo", "molecule": "NC(CBr)C[N+](=O)[O-]", "product": "[NH2] + O=[N+]([O-])C[CH]CBr", "bond_dissociation_enthalpy_kj_per_mol": 356}
{"substituent": "methylthio", "molecule": "CSCC(N)C[N+](=O)[O-]", "product": "CSC[CH]C[N+](=O)[O-] + [NH2]", "bond_dissociation_enthalpy_kj_per_mol": 357}
{"substituent": "hydroxymethyl", "molecule": "NC(CCO)C[N+](=O)[O-]", "product": "[NH2] + O=[N+]([O-])C[CH]CCO", "bond_dissociation_enthalpy_kj_per_mol": 357}
{"substituent": "H", "molecule": "CC(N)C[N+](=O)[O-]", "product": "C[CH]C[N+](=O)[O-] + [NH2]", "bond_dissociation_enthalpy_kj_per_mol": 358}
{"substituent": "isopropyl", "molecule": "CC(C)CC(N)C[N+](=O)[O-]", "product": "CC(C)C[CH]C[N+](=O)[O-] + [NH2]", "bond_dissociation_enthalpy_kj_per_mol": 359}
{"substituent": "mercapto", "molecule": "NC(CS)C[N+](=O)[O-]", "product": "[NH2] + O=[N+]([O-])C[CH]CS", "bond_dissociation_enthalpy_kj_per_mol": 360}
{"substituent": "cyclopropyl", "molecule": "NC(CC1CC1)C[N+](=O)[O-]", "product": "[NH2] + O=[N+]([O-])C[CH]CC1CC1", "bond_dissociation_enthalpy_kj_per_mol": 360}
{"substituent": "trifluoromethyl", "molecule": "NC(C[N+](=O)[O-])CC(F)(F)F", "product": "[NH2] + O=[N+]([O-])C[CH]CC(F)(F)F", "bond_dissociation_enthalpy_kj_per_mol": 360}
{"substituent": "methyl", "molecule": "CCC(N)C[N+](=O)[O-]", "product": "CC[CH]C[N+](=O)[O-] + [NH2]", "bond_dissociation_enthalpy_kj_per_mol": 360}
{"substituent": "ethyl", "molecule": "CCCC(N)C[N+](=O)[O-]", "product": "CCC[CH]C[N+](=O)[O-] + [NH2]", "bond_dissociation_enthalpy_kj_per_mol": 361}
{"substituent": "vinyl", "molecule": "C=CCC(N)C[N+](=O)[O-]", "product": "C=CC[CH]C[N+](=O)[O-] + [NH2]", "bond_dissociation_enthalpy_kj_per_mol": 361}
{"substituent": "benzyl", "molecule": "NC(CCc1ccccc1)C[N+](=O)[O-]", "product": "[NH2] + O=[N+]([O-])C[CH]CCc1ccccc1", "bond_dissociation_enthalpy_kj_per_mol": 362}
{"substituent": "nitro", "molecule": "NC(C[N+](=O)[O-])C[N+](=O)[O-]", "product": "[NH2] + O=[N+]([O-])C[CH]C[N+](=O)[O-]", "bond_dissociation_enthalpy_kj_per_mol": 362}
{"substituent": "phenyl", "molecule": "NC(Cc1ccccc1)C[N+](=O)[O-]", "product": "[NH2] + O=[N+]([O-])C[CH]Cc1ccccc1", "bond_dissociation_enthalpy_kj_per_mol": 362}
{"substituent": "aminomethyl", "molecule": "NCCC(N)C[N+](=O)[O-]", "product": "NCC[CH]C[N+](=O)[O-] + [NH2]", "bond_dissociation_enthalpy_kj_per_mol": 362}
{"substituent": "dimethylamino", "molecule": "CN(C)CC(N)C[N+](=O)[O-]", "product": "CN(C)C[CH]C[N+](=O)[O-] + [NH2]", "bond_dissociation_enthalpy_kj_per_mol": 362}
{"substituent": "formyl", "molecule": "NC(CC=O)C[N+](=O)[O-]", "product": "[NH2] + O=CC[CH]C[N+](=O)[O-]", "bond_dissociation_enthalpy_kj_per_mol": 364}
{"substituent": "chloro", "molecule": "NC(CCl)C[N+](=O)[O-]", "product": "[NH2] + O=[N+]([O-])C[CH]CCl", "bond_dissociation_enthalpy_kj_per_mol": 364}
{"substituent": "acetoxy", "molecule": "CC(=O)OCC(N)C[N+](=O)[O-]", "product": "CC(=O)OC[CH]C[N+](=O)[O-] + [NH2]", "bond_dissociation_enthalpy_kj_per_mol": 364}
{"substituent": "ethynyl", "molecule": "C#CCC(N)C[N+](=O)[O-]", "product": "C#CC[CH]C[N+](=O)[O-] + [NH2]", "bond_dissociation_enthalpy_kj_per_mol": 364}
{"substituent": "amino", "molecule": "NCC(N)C[N+](=O)[O-]", "product": "NC[CH]C[N+](=O)[O-] + [NH2]", "bond_dissociation_enthalpy_kj_per_mol": 365}
{"substituent": "acetyl", "molecule": "CC(=O)CC(N)C[N+](=O)[O-]", "product": "CC(=O)C[CH]C[N+](=O)[O-] + [NH2]", "bond_dissociation_enthalpy_kj_per_mol": 365}
{"substituent": "methoxy", "molecule": "COCC(N)C[N+](=O)[O-]", "product": "COC[CH]C[N+](=O)[O-] + [NH2]", "bond_dissociation_enthalpy_kj_per_mol": 366}
{"substituent": "carbamoyl", "molecule": "NC(=O)CC(N)C[N+](=O)[O-]", "product": "NC(=O)C[CH]C[N+](=O)[O-] + [NH2]", "bond_dissociation_enthalpy_kj_per_mol": 366}
{"substituent": "carboxy", "molecule": "NC(CC(=O)O)C[N+](=O)[O-]", "product": "[NH2] + O=C(O)C[CH]C[N+](=O)[O-]", "bond_dissociation_enthalpy_kj_per_mol": 366}
{"substituent": "fluoro", "molecule": "NC(CF)C[N+](=O)[O-]", "product": "[NH2] + O=[N+]([O-])C[CH]CF", "bond_dissociation_enthalpy_kj_per_mol": 366}
{"substituent": "cyano", "molecule": "N#CCC(N)C[N+](=O)[O-]", "product": "N#CC[CH]C[N+](=O)[O-] + [NH2]", "bond_dissociation_enthalpy_kj_per_mol": 366}
{"substituent": "methoxycarbonyl", "molecule": "COC(=O)CC(N)C[N+](=O)[O-]", "product": "COC(=O)C[CH]C[N+](=O)[O-] + [NH2]", "bond_dissociation_enthalpy_kj_per_mol": 366}
{"substituent": "acetamido", "molecule": "CC(=O)NCC(N)C[N+](=O)[O-]", "product": "CC(=O)NC[CH]C[N+](=O)[O-] + [NH2]", "bond_dissociation_enthalpy_kj_per_mol": 367}
{"substituent": "hydroxy", "molecule": "NC(CO)C[N+](=O)[O-]", "product": "[NH2] + O=[N+]([O-])C[CH]CO", "bond_dissociation_enthalpy_kj_per_mol": 367}

{"substituent": "2-furyl", "molecule": "OC(Cc1ccncc1)c1ccco1", "product": "O[CH]c1ccco1 + [CH2]c1ccncc1", "bond_dissociation_enthalpy_kj_per_mol": 262}
{"substituent": "4-cyanophenyl", "molecule": "N#Cc1ccc(C(O)Cc2ccncc2)cc1", "product": "N#Cc1ccc([CH]O)cc1 + [CH2]c1ccncc1", "bond_dissociation_enthalpy_kj_per_mol": 264}
{"substituent": "cyano", "molecule": "N#CC(O)Cc1ccncc1", "product": "N#C[CH]O + [CH2]c1ccncc1", "bond_dissociation_enthalpy_kj_per_mol": 282}
{"substituent": "dimethylphosphino", "molecule": "CP(C)C(O)Cc1ccncc1", "product": "CP(C)[CH]O + [CH2]c1ccncc1", "bond_dissociation_enthalpy_kj_per_mol": 302}
{"substituent": "H", "molecule": "OCCc1ccncc1", "product": "[CH2]O + [CH2]c1ccncc1", "bond_dissociation_enthalpy_kj_per_mol": 319}
{"substituent": "amino", "molecule": "NC(O)Cc1ccncc1", "product": "N[CH]O + [CH2]c1ccncc1", "bond_dissociation_enthalpy_kj_per_mol": 320}
{"substituent": "methoxy", "molecule": "COC(O)Cc1ccncc1", "product": "CO[CH]O + [CH2]c1ccncc1", "bond_dissociation_enthalpy_kj_per_mol": 330}
{"substituent": "acetoxy", "molecule": "CC(=O)OC(O)Cc1ccncc1", "product": "CC(=O)O[CH]O + [CH2]c1ccncc1", "bond_dissociation_enthalpy_kj_per_mol": 335}

{"substituent": "bromo", "molecule": "Brc1ccnc(C2CC2)c1", "product": "Brc1c[c]nc(C2CC2)c1 + [H]", "bond_dissociation_enthalpy_kj_per_mol": 441}
{"substituent": "fluoro", "molecule": "Fc1ccnc(C2CC2)c1", "product": "Fc1c[c]nc(C2CC2)c1 + [H]", "bond_dissociation_enthalpy_kj_per_mol": 442}
{"substituent": "methylthio", "molecule": "CSc1ccnc(C2CC2)c1", "product": "CSc1c[c]nc(C2CC2)c1 + [H]", "bond_dissociation_enthalpy_kj_per_mol": 446}
{"substituent": "methoxy", "molecule": "COc1ccnc(C2CC2)c1", "product": "COc1c[c]nc(C2CC2)c1 + [H]", "bond_dissociation_enthalpy_kj_per_mol": 446}
{"substituent": "tert-butyl", "molecule": "CC(C)(C)c1ccnc(C2CC2)c1", "product": "CC(C)(C)c1c[c]nc(C2CC2)c1 + [H]", "bond_dissociation_enthalpy_kj_per_mol": 447}
{"substituent": "benzyl", "molecule": "c1ccc(Cc2ccnc(C3CC3)c2)cc1", "product": "[c]1cc(Cc2ccccc2)cc(C2CC2)n1 + [H]", "bond_dissociation_enthalpy_kj_per_mol": 447}
{"substituent": "dimethylamino", "molecule": "CN(C)c1ccnc(C2CC2)c1", "product": "CN(C)c1c[c]nc(C2CC2)c1 + [H]", "bond_dissociation_enthalpy_kj_per_mol": 447}
{"substituent": "aminomethyl", "molecule": "NCc1ccnc(C2CC2)c1", "product": "NCc1c[c]nc(C2CC2)c1 + [H]", "bond_dissociation_enthalpy_kj_per_mol": 447}
{"substituent": "mercapto", "molecule": "Sc1ccnc(C2CC2)c1", "product": "Sc1c[c]nc(C2CC2)c1 + [H]", "bond_dissociation_enthalpy_kj_per_mol": 447}
{"substituent": "ethyl", "molecule": "CCc1ccnc(C2CC2)c1", "product": "CCc1c[c]nc(C2CC2)c1 + [H]", "bond_dissociation_enthalpy_kj_per_mol": 447}
{"substituent": "amino", "molecule": "Nc1ccnc(C2CC2)c1", "product": "Nc1c[c]nc(C2CC2)c1 + [H]", "bond_dissociation_enthalpy_kj_per_mol": 447}
{"substituent": "cyclopropyl", "molecule": "c1cc(C2CC2)cc(C2CC2)n1", "product": "[c]1cc(C2CC2)cc(C2CC2)n1 + [H]", "bond_dissociation_enthalpy_kj_per_mol": 447}
{"substituent": "isopropyl", "molecule": "CC(C)c1ccnc(C2CC2)c1", "product": "CC(C)c1c[c]nc(C2CC2)c1 + [H]", "bond_dissociation_enthalpy_kj_per_mol": 448}
{"substituent": "hydroxymethyl", "molecule": "OCc1ccnc(C2CC2)c1", "product": "OCc1c[c]nc(C2CC2)c1 + [H]", "bond_dissociation_enthalpy_kj_per_mol": 448}
{"substituent": "methyl", "molecule": "Cc1ccnc(C2CC2)c1", "product": "Cc1c[c]nc(C2CC2)c1 + [H]", "bond_dissociation_enthalpy_kj_per_mol": 448}
{"substituent": "H", "molecule": "2-cyclopropylpyridine, c1ccc(C2CC2)nc1", "product": "[c]1cccc(C2CC2)n1 + [H]", "bond_dissociation_enthalpy_kj_per_mol": 448}
{"substituent": "phenyl", "molecule": "c1ccc(-c2ccnc(C3CC3)c2)cc1", "product": "[c]1cc(-c2ccccc2)cc(C2CC2)n1 + [H]", "bond_dissociation_enthalpy_kj_per_mol": 448}
{"substituent": "acetyl", "molecule": "CC(=O)c1ccnc(C2CC2)c1", "product": "CC(=O)c1c[c]nc(C2CC2)c1 + [H]", "bond_dissociation_enthalpy_kj_per_mol": 448}
{"substituent": "carbamoyl", "molecule": "NC(=O)c1ccnc(C2CC2)c1", "product": "NC(=O)c1c[c]nc(C2CC2)c1 + [H]", "bond_dissociation_enthalpy_kj_per_mol": 448}
{"substituent": "acetamido", "molecule": "CC(=O)Nc1ccnc(C2CC2)c1", "product": "CC(=O)Nc1c[c]nc(C2CC2)c1 + [H]", "bond_dissociation_enthalpy_kj_per_mol": 448}
{"substituent": "vinyl", "molecule": "C=Cc1ccnc(C2CC2)c1", "product": "C=Cc1c[c]nc(C2CC2)c1 + [H]", "bond_dissociation_enthalpy_kj_per_mol": 448}
{"substituent": "chloro", "molecule": "Clc1ccnc(C2CC2)c1", "product": "Clc1c[c]nc(C2CC2)c1 + [H]", "bond_dissociation_enthalpy_kj_per_mol": 449}
{"substituent": "acetoxy", "molecule": "CC(=O)Oc1ccnc(C2CC2)c1", "product": "CC(=O)Oc1c[c]nc(C2CC2)c1 + [H]", "bond_dissociation_enthalpy_kj_per_mol": 449}
{"substituent": "hydroxy", "molecule": "Oc1ccnc(C2CC2)c1", "product": "Oc1c[c]nc(C2CC2)c1 + [H]", "bond_dissociation_enthalpy_kj_per_mol": 449}
{"substituent": "methoxycarbonyl", "molecule": "COC(=O)c1ccnc(C2CC2)c1", "product": "COC(=O)c1c[c]nc(C2CC2)c1 + [H]", "bond_dissociation_enthalpy_kj_per_mol": 449}
{"substituent": "ethynyl", "molecule": "C#Cc1ccnc(C2CC2)c1", "product": "C#Cc1c[c]nc(C2CC2)c1 + [H]", "bond_dissociation_enthalpy_kj_per_mol": 449}
{"substituent": "methylsulfonyl", "molecule": "CS(=O)(=O)c1ccnc(C2CC2)c1", "product": "CS(=O)(=O)c1c[c]nc(C2CC2)c1 + [H]", "bond_dissociation_enthalpy_kj_per_mol": 450}
{"substituent": "trifluoromethyl", "molecule": "FC(F)(F)c1ccnc(C2CC2)c1", "product": "FC(F)(F)c1c[c]nc(C2CC2)c1 + [H]", "bond_dissociation_enthalpy_kj_per_mol": 450}
{"substituent": "formyl", "molecule": "O=Cc1ccnc(C2CC2)c1", "product": "O=Cc1c[c]nc(C2CC2)c1 + [H]", "bond_dissociation_enthalpy_kj_per_mol": 450}
{"substituent": "carboxy", "molecule": "O=C(O)c1ccnc(C2CC2)c1", "product": "O=C(O)c1c[c]nc(C2CC2)c1 + [H]", "bond_dissociation_enthalpy_kj_per_mol": 450}
{"substituent": "cyano", "molecule": "N#Cc1ccnc(C2CC2)c1", "product": "N#Cc1c[c]nc(C2CC2)c1 + [H]", "bond_dissociation_enthalpy_kj_per_mol": 450}
{"substituent": "nitro", "molecule": "O=[N+]([O-])c1ccnc(C2CC2)c1", "product": "O=[N+]([O-])c1c[c]nc(C2CC2)c1 + [H]", "bond_dissociation_enthalpy_kj_per_mol": 452}